# Computed enthalpies of isomers of C16H25N5O (gas phase, 298.15 K, ±1.3 kJ/mol)

isomer	relative enthalpy (kJ/mol)
NNc1ccc(NC(=O)[C@H]2CCNC[C@@H]3CCC[C@H]3C2)nc1	0
NNc1ccc(NC(=O)[C@H]2CCNC[C@H]3CCC[C@@H]3C2)nc1	4
NNc1ccc(NC(=O)[C@H]2CCNC[C@H]3CCC[C@H]3C2)nc1	9
NNc1ccc(NC(=O)[C@H]2CCNC[C@@H]3CCC[C@@H]3C2)nc1	15